# Calculated conformers of C1C[C@]23CCN[C@H]2CNC[C@H]3N1 (gas phase, atoms numbered as in the SMILES, hydrogens last, ±0.4 kJ/mol)

| conformer | shape | ΔE (kJ/mol) |
| --- | --- | --- |
| 1 | C2 on C3 equatorial; C4 on C3 axial; N6 on C7 equatorial; N12 on C11 equatorial | 0.00 |
| 2 | differs in other angles | 3.05 |
| 3 | differs in other angles | 10.23 |
| 4 | differs in other angles | 14.85 |